## Geometry (computed, gas phase, Å, at the energy minimum)

### CO[C@@H]1C[C@H]2CCCC[C@@H]2CS1, C10H18OS

30
CO[C@@H]1C[C@H]2CCCC[C@@H]2CS1 C10H18OS
C -1.432 -1.667 -0.748
H 0.607 3.013 -0.649
H 0.602 -1.806 -1.359
H 0.201 2.327 0.917
C 0.051 -1.636 -0.432
H -3.924 -1.810 1.356
C 0.523 -0.337 0.215
H 2.844 1.955 -0.560
H -1.790 1.162 -0.086
H -3.653 -2.885 -0.036
C 2.004 -0.437 0.573
C -1.211 1.037 -1.003
H -1.694 -2.598 -1.265
C 2.516 0.832 1.242
C 2.260 2.049 0.360
H -1.380 1.913 -1.629
H -4.003 -1.161 -0.301
H 2.576 -0.620 -0.343
H 2.595 2.960 0.858
O -2.126 -1.582 0.472
H 3.580 0.740 1.465
H 2.000 0.967 2.198
H 2.163 -1.301 1.222
S -1.888 -0.359 -1.930
C -3.504 -1.874 0.357
C 0.782 2.155 0.004
H -0.045 -0.194 1.142
C 0.267 0.885 -0.673
H 0.815 0.743 -1.613
H 0.265 -2.469 0.243

Rotational constants (GHz): 1.538, 0.531, 0.463

### CO[C@@H]1C[C@H]2CCCC[C@H]2CS1, C10H18OS

30
CO[C@@H]1C[C@H]2CCCC[C@H]2CS1 C10H18OS
H -2.544 0.558 2.149
C -0.729 -1.230 -0.837
H -1.528 0.641 -1.431
H 4.913 1.266 -1.272
C -2.063 -1.787 -0.351
H -1.634 -1.724 1.755
H 4.277 1.176 0.387
H -2.057 -2.877 -0.392
C -2.350 0.217 1.130
S 1.629 1.417 1.149
H 0.075 -1.645 -0.223
O 2.900 1.214 -1.173
H 0.315 -0.503 1.724
C 0.105 0.561 1.612
C -1.033 0.819 0.628
H 0.474 1.975 -1.466
H -0.533 -1.552 -1.862
H -1.150 1.904 0.566
H -3.163 0.604 0.508
H 0.766 0.472 -2.341
H 4.254 -0.266 -0.652
C 1.809 0.650 -0.507
C 4.151 0.823 -0.638
C -0.713 0.300 -0.782
C -2.370 -1.307 1.063
H -3.344 -1.677 1.386
H 1.980 -0.423 -0.353
H -0.156 0.945 2.598
H -2.857 -1.447 -1.023
C 0.576 0.895 -1.351

Rotational constants (GHz): 1.663, 0.521, 0.452

### C=C[C@@]1(C(=O)N(C=O)c2nc(OC(F)(F)F)oc2C(N)=O)CS1, C11H8F3N3O5S

31
C=C[C@@]1(C(=O)N(C=O)c2nc(OC(F)(F)F)oc2C(N)=O)CS1 C11H8F3N3O5S
H 3.585 0.085 -1.651
C -1.369 -1.664 1.283
C 0.467 -2.115 -0.367
C 0.444 -3.567 -0.704
H -2.135 -1.862 0.545
O 2.623 -1.975 -1.389
H -2.572 1.446 -3.473
S -0.669 -2.561 -1.709
C 0.624 0.755 -0.280
O -0.324 0.379 -3.114
N 1.696 0.008 -0.783
F 0.749 2.978 3.317
H 1.301 -3.964 -1.227
C -0.500 1.837 1.099
O 2.827 1.935 -1.249
C -0.507 1.137 -0.914
C -0.439 2.411 3.348
F -1.210 3.063 4.190
H -2.715 2.022 -1.842
C 1.689 -1.393 -0.894
H 0.673 -1.496 1.715
C -0.078 -1.713 0.963
O -1.263 1.841 0.003
O -1.072 2.479 2.127
N -2.227 1.483 -2.532
C 2.797 0.735 -1.270
N 0.627 1.234 1.024
C -1.000 0.963 -2.291
H -0.038 -4.207 0.021
H -1.673 -1.433 2.294
F -0.310 1.161 3.758

Rotational constants (GHz): 0.368, 0.175, 0.168

### COP(=O)(OC)O/C=C/SC, C5H11O4PS

22
COP(=O)(OC)O/C=C/SC C5H11O4PS
H -2.504 -5.122 0.099
P 0.506 1.340 -0.298
H -1.113 -4.296 -0.635
H 3.064 0.727 -2.536
O 1.763 0.707 -0.981
S -2.568 -2.814 0.594
O 0.035 0.176 0.672
H -1.577 -0.346 -0.554
H -0.299 2.654 2.166
H 0.877 3.966 1.927
C -1.729 -4.375 0.257
H 1.623 1.749 -2.773
H -0.437 3.724 0.746
O -0.531 1.856 -1.182
O 1.140 2.372 0.699
C -0.975 -0.682 0.279
H -0.532 -2.086 1.775
H -1.120 -4.672 1.108
C 2.379 1.421 -2.064
C 0.252 3.234 1.429
H 2.926 2.277 -1.676
C -1.179 -1.811 0.951

Rotational constants (GHz): 1.645, 0.358, 0.323

### COP(=O)(OC)O/C=C\SC, C5H11O4PS

22
COP(=O)(OC)O/C=C\SC C5H11O4PS
H -1.900 0.193 2.967
O 0.664 0.112 -0.028
H 1.676 -1.705 -0.267
C -2.417 -1.914 -2.802
H 2.173 3.682 0.900
P 1.223 0.394 1.446
C -1.268 0.602 2.187
H -3.325 -1.442 -3.168
H 2.108 2.447 -0.378
H -1.243 1.687 2.255
O 1.249 1.962 1.447
H 0.021 -2.560 -1.892
C -0.112 -1.590 -1.436
H -2.684 -2.736 -2.142
C 0.799 -1.152 -0.570
H -1.843 -2.280 -3.649
S -1.502 -0.644 -1.909
C 2.267 2.625 0.683
H 3.248 2.264 0.981
O 2.456 -0.308 1.751
O 0.044 0.066 2.415
H -1.633 0.296 1.208

Rotational constants (GHz): 1.505, 0.441, 0.423

### CC(=O)CC[C@@](O)(C#N)c1ccncc1, C11H12N2O2

27
CC(=O)CC[C@@](O)(C#N)c1ccncc1 C11H12N2O2
C -0.043 -3.764 2.220
C 0.610 0.295 -0.183
H -1.013 0.151 1.181
H -0.982 2.946 -3.702
C -0.231 1.658 -2.158
H 0.678 2.807 0.877
C 0.301 2.797 -0.133
C -0.689 -0.399 0.296
C 1.267 -0.591 -1.182
C -0.114 3.971 -0.754
H -1.444 -0.246 -0.475
H -0.279 0.768 -2.770
H -0.073 4.909 -0.217
O 0.952 -1.616 2.359
C -0.622 -1.898 0.575
H 1.427 -0.158 1.507
N 1.729 -1.335 -1.938
O 1.493 0.571 0.866
C -0.619 2.883 -2.684
C 0.174 -2.347 1.774
H -1.638 -2.284 0.692
C 0.237 1.611 -0.849
H -1.020 -3.837 2.700
H -0.211 -2.431 -0.289
H 0.728 -4.054 2.927
H -0.050 -4.439 1.365
N -0.571 4.033 -2.006

Rotational constants (GHz): 1.412, 0.328, 0.306